Bond strengths of Fc1cocc1Cc1ccccc1 (computed, isolated molecules, 298.15 K, ±0.02 eV)

bond	radicals formed	bond dissociation enthalpy (eV)
C-H	Fc1cocc1[CH]c1ccccc1 + hydrogen atom, [H]	3.552
C-C	[CH2]c1cocc1F + phenyl radical, [c]1ccccc1	3.962
C-C	Fc1[c]coc1 + benzyl radical, [CH2]c1ccccc1	4.298
C-H	Fc1cocc1Cc1c[c]ccc1 + hydrogen atom, [H]	4.881
C-H	Fc1cocc1Cc1[c]cccc1 + hydrogen atom, [H]	4.885
C-H	Fc1cocc1Cc1cc[c]cc1 + hydrogen atom, [H]	4.897
C-H	Fc1co[c]c1Cc1ccccc1 + hydrogen atom, [H]	5.195
C-H	Fc1[c]occ1Cc1ccccc1 + hydrogen atom, [H]	5.239
C-F	fluorine atom, [F] + [c]1cocc1Cc1ccccc1	5.494